Conformers (computed, gas phase, atoms numbered as in the SMILES, hydrogens last, from a machine-learned potential, ±0.1 kcal/mol)

C=CN[C@@H](C=C)CC#N:

conformer	shape	energy above the lowest (kcal/mol)
1	C1-C2-N3-C4 -16°; C2-N3-C4-C5 167°; N3-C4-C5-C6 -11°; N3-C4-C7-C8 -61°	0.00
2	C1-C2-N3-C4 11°; C2-N3-C4-C5 157°; N3-C4-C5-C6 -129°; N3-C4-C7-C8 169°	0.32
3	C1-C2-N3-C4 7°; C2-N3-C4-C5 74°; N3-C4-C5-C6 4°; N3-C4-C7-C8 -58°	0.44
4	C1-C2-N3-C4 -13°; C2-N3-C4-C5 166°; N3-C4-C5-C6 124°; N3-C4-C7-C8 167°	0.61
5	C1-C2-N3-C4 -145°; C2-N3-C4-C5 68°; N3-C4-C5-C6 -117°; N3-C4-C7-C8 -62°	1.02

CO[C@@H]1C[C@@]2(Oc3ccccc3S(N)(=O)=O)CSC[C@H]12:

conformer	shape	energy above the lowest (kcal/mol)
1	C1-O2-C3-C4 178°; C4-C5-O6-C7 81°; C5-O6-C7-C8 -2°; C11-C12-S13-N14 -117°; C12-S13-N14-H31 -55°; hydrogen bond N14-H···O2 2.00 Å	0.00
2	C1-O2-C3-C4 -81°; C4-C5-O6-C7 78°; C5-O6-C7-C8 -2°; C11-C12-S13-N14 -119°; C12-S13-N14-H31 -59°; hydrogen bond N14-H···O2 2.03 Å	1.00
3	C1-O2-C3-C4 -77°; C4-C5-O6-C7 76°; C5-O6-C7-C8 -6°; C11-C12-S13-N14 119°; C12-S13-N14-H31 -73°	3.06
4	C1-O2-C3-C4 170°; C4-C5-O6-C7 69°; C5-O6-C7-C8 -3°; C11-C12-S13-N14 112°; C12-S13-N14-H31 82°	3.69
5	C1-O2-C3-C4 -83°; C4-C5-O6-C7 103°; C5-O6-C7-C8 71°; C11-C12-S13-N14 128°; C12-S13-N14-H31 67°; hydrogen bond N14-H···O2 1.97 Å	4.57

CO[C@@H]1C[C@]2(Oc3ccccc3S(N)(=O)=O)CSC[C@H]12:

conformer	shape	energy above the lowest (kcal/mol)
1	C1-O2-C3-C4 -75°; C4-C5-O6-C7 -47°; C5-O6-C7-C8 -55°; C11-C12-S13-N14 -125°; C12-S13-N14-H31 -56°	0.00
2	C1-O2-C3-C4 177°; C4-C5-O6-C7 160°; C5-O6-C7-C8 7°; C11-C12-S13-N14 -123°; C12-S13-N14-H31 -103°	2.82
3	C1-O2-C3-C4 179°; C4-C5-O6-C7 -71°; C5-O6-C7-C8 -2°; C11-C12-S13-N14 124°; C12-S13-N14-H31 -131°	3.48
4	C1-O2-C3-C4 180°; C4-C5-O6-C7 152°; C5-O6-C7-C8 23°; C11-C12-S13-N14 0°; C12-S13-N14-H31 -114°	4.28
5	C1-O2-C3-C4 -78°; C4-C5-O6-C7 29°; C5-O6-C7-C8 80°; C11-C12-S13-N14 118°; C12-S13-N14-H31 85°	4.42

NC[C@@H](CO)CBr:

conformer	shape	energy above the lowest (kcal/mol)
1	H8-N1-C2-C3 -79°; N1-C2-C3-C4 -66°; C2-C3-C4-O5 67°; C3-C4-O5-H15 -42°; C2-C3-C6-Br7 56°; hydrogen bond O5-H···N1 1.99 Å	0.00
2	H8-N1-C2-C3 -170°; N1-C2-C3-C4 63°; C2-C3-C4-O5 -68°; C3-C4-O5-H15 45°; C2-C3-C6-Br7 67°; hydrogen bond O5-H···N1 1.95 Å	1.10
3	H8-N1-C2-C3 -74°; N1-C2-C3-C4 -61°; C2-C3-C4-O5 69°; C3-C4-O5-H15 -50°; C2-C3-C6-Br7 166°; hydrogen bond O5-H···N1 2.01 Å	1.38
4	H8-N1-C2-C3 -171°; N1-C2-C3-C4 60°; C2-C3-C4-O5 -70°; C3-C4-O5-H15 50°; C2-C3-C6-Br7 168°; hydrogen bond O5-H···N1 1.99 Å	1.72
5	H8-N1-C2-C3 83°; N1-C2-C3-C4 -179°; C2-C3-C4-O5 177°; C3-C4-O5-H15 -89°; C2-C3-C6-Br7 -63°	2.83

C=CC(=O)OCP(C)C:

conformer	shape	energy above the lowest (kcal/mol)
1	C1-C2-C3-O4 0°; C2-C3-O5-C6 -179°; C3-O5-C6-P7 102°; O5-C6-P7-C8 51°	0.00
2	C1-C2-C3-O4 -178°; C2-C3-O5-C6 -178°; C3-O5-C6-P7 101°; O5-C6-P7-C8 -50°	0.53
3	C1-C2-C3-O4 0°; C2-C3-O5-C6 -180°; C3-O5-C6-P7 -180°; O5-C6-P7-C8 51°	0.60
4	C1-C2-C3-O4 -180°; C2-C3-O5-C6 -180°; C3-O5-C6-P7 180°; O5-C6-P7-C8 51°	1.08

OCc1nnn(CCc2cccc3c2NCC3)n1:

conformer	shape	energy above the lowest (kcal/mol)
1	H19-O1-C2-C3 49°; O1-C2-C3-N4 -41°; N5-N6-C7-C8 72°; N6-C7-C8-C9 60°; C7-C8-C9-C10 84°	0.00
2	H19-O1-C2-C3 39°; O1-C2-C3-N4 161°; N5-N6-C7-C8 59°; N6-C7-C8-C9 54°; C7-C8-C9-C10 77°; hydrogen bond N15-H···N5 2.27 Å	0.69
3	H19-O1-C2-C3 -46°; O1-C2-C3-N4 43°; N5-N6-C7-C8 -103°; N6-C7-C8-C9 -172°; C7-C8-C9-C10 -106°	1.54
4	H19-O1-C2-C3 -38°; O1-C2-C3-N4 32°; N5-N6-C7-C8 -98°; N6-C7-C8-C9 175°; C7-C8-C9-C10 106°	1.66
5	H19-O1-C2-C3 -35°; O1-C2-C3-N4 -158°; N5-N6-C7-C8 -106°; N6-C7-C8-C9 -172°; C7-C8-C9-C10 -107°	2.36